## Computed proton affinities (gas phase, 298.15 K, ±2 kJ/mol)

### CP(CBr)C1CNC1

ion formed	atom	proton affinity (kJ/mol)
CP(CBr)C1C[NH2+]C1	N	953.3
C[PH+](CBr)C1CNC1	P	940.2

### N=Cc1ccncc1

ion formed	atom	proton affinity (kJ/mol)
N=Cc1cc[nH+]cc1	N	933.3
[NH2+]=Cc1ccncc1	N	896.4

### Nc1coc([N+](=O)[O-])n1

ion formed	atom	proton affinity (kJ/mol)
Nc1coc([N+](=O)[O-])[nH+]1	N	825.8

### CCNC(=O)OCOC

ion formed	atom	proton affinity (kJ/mol)
CCNC(=[OH+])OCOC	O	890.8

### CC(=O)S

ion formed	atom	proton affinity (kJ/mol)
CC(=[OH+])S	O	800.7

### C#Cc1ccc(O)nn1

ion formed	atom	proton affinity (kJ/mol)
C#Cc1ccc(O)n[nH+]1	N	917.3
C#Cc1ccc(O)[nH+]n1	N	898.0
C#Cc1ccc([OH2+])nn1	O	695.7

### COOCCCCS

ion formed	atom	proton affinity (kJ/mol)
CO[OH+]CCCCS	O	855.6
C[OH+]OCCCCS	O	847.4
COOCCCC[SH2+]	S	838.0

### CSc1ccc(SC)s1

ion formed	atom	proton affinity (kJ/mol)
CSc1ccc([SH+]C)s1	S	839.0

### COC(=O)C(O)C(C)O

ion formed	atom	proton affinity (kJ/mol)
COC(=[OH+])C(O)C(C)O	O	853.2
COC(=O)C([OH2+])C(C)O	O	821.8

### CN(C)CC(F)[SiH3]

ion formed	atom	proton affinity (kJ/mol)
C[NH+](C)CC(F)[SiH3]	N	949.0

### N#CC(N)(CS)C(=O)O

ion formed	atom	proton affinity (kJ/mol)
N#CC([NH3+])(CS)C(=O)O	N	849.6
N#CC(N)(CS)C(O)=[OH+]	O	803.6
[NH+]#CC(N)(CS)C(=O)O	N	783.8

### C#CCNC(=O)O

ion formed	atom	proton affinity (kJ/mol)
C#CCNC(O)=[OH+]	O	849.4
C#CCNC(=O)[OH2+]	O	731.6